Enthalpies of isomers (computed, isolated molecules, 298.15 K)

C10H10FNO3S (±0.3 kcal/mol):

isomer: relative enthalpy (kcal/mol)
- C[S@](=O)CC(=O)O/N=C/c1ccc(F)cc1: 0.0
- C[S@](=O)CC(=O)O/N=C\c1ccc(F)cc1: 0.5

C7H13NO2 (±0.5 kcal/mol):

- NC(=O)[C@H]1CCC[C@@H](O)C1: 0.0
- NC(=O)[C@H]1CCCCCO1: 13.3
- CCC[C@H](O)[C@@H](O)CC#N: 25.0
- CCC[C@](O)(C#N)COC: 38.8
- CC[C@H]1CC[C@@H]([N+](=O)[O-])C1: 74.0

C9H19NO3S (±0.2 kcal/mol):

- CCOCO[C@H]1C[C@H](SCC)NCO1: 0.0
- CCOCO[C@H]1C[C@@H](SCC)NCO1: 1.5

C9H13NO2 (±0.2 kcal/mol):

- CC(C)(C)/C(O)=C/C(=O)CC#N: 0.0
- CC(C)(C)/C(O)=C\C(=O)CC#N: 14.5